Calculated geometry (isolated molecules, Å, at the energy minimum):

28
C12H13NO2
H 0.421 -3.577 -1.560
C -0.914 0.944 -0.254
H 1.591 -5.915 0.901
C 0.279 1.182 0.535
C 1.072 -1.207 0.796
H -2.557 1.751 -1.373
C 1.439 -3.448 1.664
C 1.053 -4.012 0.446
O -3.014 3.910 -1.941
H -0.411 5.552 -1.247
N 0.978 -5.397 0.295
C 0.697 -3.158 -0.600
H 1.047 -5.715 -0.657
C 1.456 -2.072 1.826
C -1.479 5.534 -1.044
H 0.469 -1.145 -1.266
H -1.621 5.775 0.008
H 0.485 2.213 0.787
C -2.029 4.167 -1.307
H 1.901 0.581 1.685
H 1.765 -1.656 2.776
H -1.277 -0.066 -0.374
H -2.000 6.258 -1.659
O -1.250 3.227 -0.704
C -1.648 1.909 -0.818
C 0.710 -1.782 -0.427
C 1.112 0.241 1.024
H 1.725 -4.093 2.485
SMILES: CC(=O)O/C=C\C=C/c1ccc(N)cc1